Calculated enthalpies of isomers (gas phase, 298.15 K, ±0.02 eV)

**C6H9BrO2**

isomer: enthalpy above the lowest of these (eV)
C=C[C@@H](Br)CCC(=O)O: 0.000
O=C(O)[C@@H](CBr)C1CC1: 0.379
O=C(O)[C@@H](Br)CC1CC1: 0.466
C=CC[C@@H](Br)C(=O)OC: 0.640
CC(=O)[C@@H](Br)C[C@@H]1CO1: 1.372
Br[C@@H](C[C@H]1CO1)[C@H]1CO1: 2.576

**C13H17ClO3**

CC(C)(C)COC(=O)OCc1ccc(Cl)cc1: 0.000
COC(=O)c1cccc(Cl)c1OCCC(C)C: 0.744

**C7H9FOSi**

O[SiH2]Cc1ccc(F)cc1: 0.000
F[SiH2]COc1ccccc1: 0.194
CO[SiH2]c1ccc(F)cc1: 0.682
Fc1ccc(CO[SiH3])cc1: 0.967